Tautomers, computed (isolated molecules, 298.15 K, ±0.019 eV)

tautomer A	tautomer B	ΔH (A to B) (eV)	ΔG (A to B) (eV)
CC(=O)C1CCOCN1	CC(O)=C1CCOCN1	0.513	0.498
CC(=O)C1CCOCN1	C=C(O)C1CCOCN1	0.425	0.471
O=C(CO)CC1CC1	O=CC(O)CC1CC1	0.144	0.164
O=C(CO)CC1CC1	OC=C(O)CC1CC1	0.394	0.414
O=C(CO)CC1CC1	OCC(O)=CC1CC1	0.455	0.459
NS(=O)(=O)CC=O	NS(=O)(=O)C=CO	0.081	0.131
O=C(O)c1ccc(O)nc1	O=C1C=CC(C(=O)O)C=N1	1.290	1.258
O=C(O)c1ccc(O)nc1	O=C1C=CC(=C(O)O)C=N1	1.619	1.593
O=C(O)c1ccc(O)nc1	O=C(O)c1ccc(=O)[nH]c1	-0.014	-0.017
C=CC(NC(C)=O)OC(C)=N	C=CC(N=C(C)O)OC(C)=N	0.344	0.405
C=CC(NC(C)=O)OC(C)=N	C=CC(NC(=C)O)OC(C)=N	0.984	1.016
CSCC(=O)Oc1ccccc1	CSC=C(O)Oc1ccccc1	1.040	1.030